Reaction enthalpies from bond strengths, computed (isolated molecules, 298.15 K, bond dissociation enthalpies in kcal/mol, ±0.4 kcal/mol):

CCC(O)=C=O + N → NCCC(O)=C=O + [H][H]
Broken: C-H in CCC(O)=C=O 101.6, N-H in N 107.2
Formed: C-N in NCCC(O)=C=O 89.4, H-H in [H][H] 104.1
ΔH = 208.8 - 193.5 = 15.3 kcal/mol

CCCC=C=O + Cl → O=C=CCCl + CC
Broken: C-C in CCCC=C=O 77.5, Cl-H in Cl 103.0
Formed: C-Cl in O=C=CCCl 72.6, C-H in CC 101.0
ΔH = 180.5 - 173.6 = 6.9 kcal/mol